Deprotonation enthalpies, computed (gas phase, 298.15 K, from a machine-learned potential, ±0.5 kcal/mol)

CS(=O)(=O)C1(O)CCC1:

{"ion_formed": "CS(=O)(=O)C1([O-])CCC1", "atom": "O", "deprotonation_enthalpy_kcal_per_mol": 348.5}
{"ion_formed": "[CH2-]S(=O)(=O)C1(O)CCC1", "atom": "C", "deprotonation_enthalpy_kcal_per_mol": 361.5}

CS(=O)(=O)C1CCCN1:

{"ion_formed": "[CH2-]S(=O)(=O)C1CCCN1", "atom": "C", "deprotonation_enthalpy_kcal_per_mol": 363.9}
{"ion_formed": "CS(=O)(=O)[C-]1CCCN1", "atom": "C", "deprotonation_enthalpy_kcal_per_mol": 374.0}

CS(=O)(=O)C1CCCS1:

{"ion_formed": "CS(=O)(=O)[C-]1CCCS1", "atom": "C", "deprotonation_enthalpy_kcal_per_mol": 362.5}
{"ion_formed": "[CH2-]S(=O)(=O)C1CCCS1", "atom": "C", "deprotonation_enthalpy_kcal_per_mol": 363.7}

CS(=O)(=O)C1CCNN1:

{"ion_formed": "[CH2-]S(=O)(=O)C1CCNN1", "atom": "C", "deprotonation_enthalpy_kcal_per_mol": 362.1}
{"ion_formed": "CS(=O)(=O)[C-]1CCNN1", "atom": "C", "deprotonation_enthalpy_kcal_per_mol": 368.2}
{"ion_formed": "CS(=O)(=O)C1CC[N-]N1", "atom": "N", "deprotonation_enthalpy_kcal_per_mol": 375.7}